## Calculated bonds broken and formed (gas phase, 298.15 K, bond dissociation enthalpies in kJ/mol, ±2 kJ/mol)

C=C(C)CC(=NC)OC + water, O -> C=C(O)CC(=NC)OC + methane, C: ΔH 15.6 kJ/mol
  broken: C-C in C=C(C)CC(=NC)OC 417.5, O-H in water, O 496.4
  formed: C-O in C=C(O)CC(=NC)OC 460.3, C-H in methane, C 438.0